Distorted molecules: computed positions (Å) and forces (kcal/mol/Å, ±0.2); atoms in the order of the SMILES, hydrogens last

O=C(/C=C(/O)CO)COC(F)(F)F

Energy above the relaxed shape: 28.9 kcal/mol

atom x y z Fx Fy Fz
O1 1.501 -0.710 -0.742 33.8 -12.0 -42.4
C2 0.584 -0.526 0.012 -18.5 62.4 -9.6
C3 -0.416 0.550 -0.180 44.4 -29.6 -43.4
C4 -0.412 1.261 -1.354 -52.9 21.2 85.0
O5 -1.386 2.199 -1.460 21.4 10.0 -30.7
C6 0.553 1.245 -2.411 -28.9 -57.0 -80.9
O7 0.100 2.063 -3.501 22.2 74.8 103.5
C8 0.646 -1.294 1.230 -77.2 -28.5 42.7
O9 -0.522 -0.899 2.067 12.0 -44.0 1.0
C10 -0.608 -1.598 3.275 57.3 0.9 -97.2
F11 -0.673 -2.950 3.114 -3.1 26.1 4.8
F12 -1.577 -1.131 3.883 -97.0 15.1 47.5
F13 0.446 -1.302 3.964 52.5 -12.0 33.1
H14 -1.082 0.724 0.599 -28.9 10.3 17.7
H15 -1.139 2.698 -2.290 -15.4 -13.7 21.0
H16 0.563 0.202 -2.782 7.9 7.3 5.3
H17 1.520 1.442 -2.121 46.8 19.2 15.2
H18 -0.010 1.592 -4.241 -12.2 -63.3 -89.0
H19 0.607 -2.355 1.004 -6.0 -3.6 -2.3
H20 1.503 -1.146 1.792 41.7 16.1 18.8

COC(=O)C(=C=O)CF

Energy above the relaxed shape: 105.8 kcal/mol

atom x y z Fx Fy Fz
C1 -2.499 0.418 -0.224 -117.1 -41.3 166.6
O2 -1.324 0.410 0.513 -103.2 -4.9 163.4
C3 -0.435 0.063 -0.161 206.3 -90.4 -291.9
O4 -0.543 -0.098 -1.470 -3.8 9.8 93.0
C5 0.898 -0.209 0.284 72.5 29.5 47.0
C6 1.090 0.075 1.593 16.6 -20.5 -7.0
O7 1.303 0.182 2.727 -5.7 5.5 -10.2
C8 2.277 -0.569 -0.606 -13.8 -56.9 188.4
F9 2.245 -1.963 -0.514 11.7 13.3 -24.3
H10 -3.033 -0.359 -0.661 16.2 -34.7 -38.0
H11 -3.209 0.601 0.728 16.7 -9.2 -41.5
H12 -2.374 1.324 -0.439 -20.9 161.2 -105.3
H13 2.114 -0.179 -1.468 -25.1 40.1 -137.0
H14 3.324 -0.268 -0.206 -50.4 -1.6 -3.2